Enthalpies of isomers (computed, isolated molecules, 298.15 K):

**C11H22N2O3 (±1.1 kJ/mol)**

isomer	enthalpy above the lowest of these (kJ/mol)
COC(=O)[C@H]1CC[C@@H](N)[C@H]1C(C)(C)CNO	19.9
COC(=O)[C@H]1CC[C@@H](N)[C@@H]1C(C)(C)CNO	0.0
COC(=O)[C@H]1CC[C@H](N)[C@@H]1C(C)(C)CNO	6.4
COC(=O)[C@H]1CC[C@H](N)[C@H]1C(C)(C)CNO	4.0

**C6H10O3Si (±0.8 kJ/mol)**

isomer	enthalpy above the lowest of these (kJ/mol)
C=C[C@H]([SiH3])O/C=C/C(=O)O	0.0
C=C[C@H]([SiH3])O/C=C\C(=O)O	13.8

**C9H11F3O (±1 kJ/mol)**

isomer	enthalpy above the lowest of these (kJ/mol)
C=C[C@H](C=O)C[C@H](C=C)C(F)(F)F	0.0
C=C[C@H](C=O)C[C@@H](C=C)C(F)(F)F	1.3

**C15H30BN3O3 (±1.3 kJ/mol)**

isomer	enthalpy above the lowest of these (kJ/mol)
OCC[C@H]1CCC[C@H](N[C@@]23CCNC[C@@H]2CCN3)[C@@H]1B(O)O	0.0
OCC[C@H]1CCC[C@H](N[C@]23CCNC[C@@H]2CCN3)[C@H]1B(O)O	5.1
OCC[C@H]1CCC[C@H](N[C@@]23CCNC[C@H]2CCN3)[C@H]1B(O)O	3.7

**C8H13Br (±0.8 kJ/mol)**

isomer	enthalpy above the lowest of these (kJ/mol)
CC(C)[C@H]1C[C@@H]1/C=C\Br	0.0
CC(C)[C@H]1C[C@H]1/C=C/Br	7.3
CC(C)[C@H]1C[C@H]1/C=C\Br	4.4
CC(C)[C@H]1C[C@@H]1/C=C/Br	8.1

**C12H12ClN (±3 kJ/mol)**

isomer	enthalpy above the lowest of these (kJ/mol)
CN(C)c1c(Cl)ccc2ccccc12	73.2
CC(C)c1cccc2nc(Cl)ccc12	7.1
CC(C)c1ccc2ccc(Cl)cc2n1	0.1
CC(C)c1ccc2ccc(Cl)nc2c1	0.0

**C19H30N4O (±4 kJ/mol)**

isomer	enthalpy above the lowest of these (kJ/mol)
OCCc1ccc2c(c1)[C@H](NC[C@H]1NCN[C@H]3CCC[C@H]13)CCN2	0.0
O[C@H]([C@H]1CCC[C@@H](CNc2ccccn2)C1)N1CN[C@H]2CC[C@H]2C1	39.3
CO[C@H]1CC[C@H](N[C@@]23CCCC[C@H]2NCCC3)Cc2cnncc21	90.8

**CH5BrOSi (±0.9 kJ/mol)**

isomer	enthalpy above the lowest of these (kJ/mol)
[SiH3]OCBr	154.9
O[SiH2]CBr	59.1
CO[SiH2]Br	0.0